Computed reaction energies (gas phase, 298.15 K, machine-learned potential, ±0.03 eV):

reaction: ΔH (eV)
CC(=O)Nc1nc(C(=O)O)co1 + water (O) -> acetic acid (CC(=O)O) + Nc1nc(C(=O)O)co1: -0.126
CC(=O)Nc1nc(C(=O)O)co1 + methanol (CO) -> COC(=O)c1coc(NC(C)=O)n1 + water (O): -0.226
CC(=O)Nc1nc(C(=O)O)co1 -> CC(=O)Nc1ncco1 + carbon dioxide (O=C=O): -0.272
CC(=O)Nc1nc(C(=O)O)co1 + methylamine (CN) -> CNC(=O)c1coc(NC(C)=O)n1 + water (O): -0.477
CC(=O)Nc1nc(C(=O)O)co1 + methane (C) -> ethane (CC) + O=CNc1nc(C(=O)O)co1: 0.395
CC(=O)Nc1nc(C(=O)O)co1 + methane (C) -> CC(=O)Nc1nc(C)co1 + formic acid (O=CO): 0.228
CC(=O)Nc1nc(C(=O)O)co1 + chlorine (ClCl) -> O=C(CCl)Nc1nc(C(=O)O)co1 + hydrogen chloride (Cl): -1.023
CC(=O)Nc1nc(C(=O)O)co1 + nitric acid (O[N+](=O)[O-]) -> CC(=O)Nc1nc(C(=O)O)c([N+](=O)[O-])o1 + water (O): -0.694
CS(=O)(=O)C=CC1CC1OC(F)(F)F + water (O) -> CS(=O)(=O)C(O)CC1CC1OC(F)(F)F: -0.514
CS(=O)(=O)C=CC1CC1OC(F)(F)F + hydrogen bromide (Br) -> CS(=O)(=O)CC(Br)C1CC1OC(F)(F)F: -0.667
CS(=O)(=O)C=CC1CC1OC(F)(F)F + hydrogen ([H][H]) -> CC(CC=CS(C)(=O)=O)OC(F)(F)F: -1.684
CS(=O)(=O)C=CC1CC1OC(F)(F)F + bromine (BrBr) -> CS(=O)(=O)C(Br)C(Br)C1CC1OC(F)(F)F: -1.007
CS(=O)(=O)C=CC1CC1OC(F)(F)F + chlorine (ClCl) -> O=S(=O)(C=CC1CC1OC(F)(F)F)CCl + hydrogen chloride (Cl): -1.000
CS(=O)(=O)C=CC1CC1OC(F)(F)F + 1,3-butadiene (C=CC=C) -> CS(=O)(=O)C1CC=CCC1C1CC1OC(F)(F)F: -1.797
CS(=O)(=O)C=CC1CC1OC(F)(F)F + water (O) -> CS(=O)(=O)CC(O)C1CC1OC(F)(F)F: -0.598
CS(=O)(=O)C=CC1CC1OC(F)(F)F + methane (C) -> C=CS(C)(=O)=O + CC1CC1OC(F)(F)F: 0.263
C=CC(CC1CCC1)C(=O)O + 1,3-butadiene (C=CC=C) -> O=C(O)C(CC1CCC1)C1CC=CCC1: -1.732
C=CC(CC1CCC1)C(=O)O + hydrogen ([H][H]) -> C=CC(CC(C)CC)C(=O)O: -1.502
C=CC(CC1CCC1)C(=O)O + water (O) -> O=C(O)C(CCO)CC1CCC1: -0.415
C=CC(CC1CCC1)C(=O)O + methane (C) -> C=CC(C)CC1CCC1 + formic acid (O=CO): 0.360
C=CC(CC1CCC1)C(=O)O + methane (C) -> C=CCCC1CCC1 + acetic acid (CC(=O)O): 0.113
C=CC(CC1CCC1)C(=O)O + methylamine (CN) -> C=CC(CC1CCC1)C(=O)NC + water (O): -0.325
C=CC(CC1CCC1)C(=O)O + water (O) -> CC(O)C(CC1CCC1)C(=O)O: -0.585
C=CC(CC1CCC1)C(=O)O + hydrogen ([H][H]) -> CCC(CC1CCC1)C(=O)O: -1.317
C#Cc1ccc(C(=O)OC)cn1 + chlorine (ClCl) -> C#Cc1cc(Cl)c(C(=O)OC)cn1 + hydrogen chloride (Cl): -1.042
C#Cc1ccc(C(=O)OC)cn1 + nitric acid (O[N+](=O)[O-]) -> C#Cc1cc([N+](=O)[O-])c(C(=O)OC)cn1 + water (O): -0.907
C#Cc1ccc(C(=O)OC)cn1 + hydrogen ([H][H]) -> C=Cc1ccc(C(=O)OC)cn1: -1.932
C#Cc1ccc(C(=O)OC)cn1 + chlorine (ClCl) -> C#Cc1ccc(C(=O)OC)c(Cl)n1 + hydrogen chloride (Cl): -1.090
C#Cc1ccc(C(=O)OC)cn1 + chlorine (ClCl) -> C#Cc1ccc(C(=O)OCCl)cn1 + hydrogen chloride (Cl): -1.140
C#Cc1ccc(C(=O)OC)cn1 + methane (C) -> C#Cc1ccc(C)cn1 + methyl formate (COC=O): 0.381
C#Cc1ccc(C(=O)OC)cn1 + nitric acid (O[N+](=O)[O-]) -> C#Cc1ccc(C(=O)OC)c([N+](=O)[O-])n1 + water (O): -0.987
C#Cc1ccc(C(=O)OC)cn1 + methane (C) -> acetylene (C#C) + COC(=O)c1ccc(C)nc1: 0.179
OCC=Cc1cccs1 + water (O) -> OCCC(O)c1cccs1: -0.365
OCC=Cc1cccs1 -> O=CC=Cc1cccs1 + hydrogen ([H][H]): 0.569
OCC=Cc1cccs1 + chlorine (ClCl) -> OCC=Cc1ccc(Cl)s1 + hydrogen chloride (Cl): -1.103
OCC=Cc1cccs1 + nitric acid (O[N+](=O)[O-]) -> O=[N+]([O-])c1ccc(C=CCO)s1 + water (O): -1.156
OCC=Cc1cccs1 + water (O) -> OCC(O)Cc1cccs1: -0.453
OCC=Cc1cccs1 + hydrogen bromide (Br) -> OCCC(Br)c1cccs1: -0.615
OCC=Cc1cccs1 + hydrogen ([H][H]) -> OCCCc1cccs1: -1.140
OCC=Cc1cccs1 + bromine (BrBr) -> OCC(Br)C(Br)c1cccs1: -1.076
O=[N+]([O-])CCC(Cl)c1cccs1 + water (O) -> O=[N+]([O-])CCC(O)c1cccs1 + hydrogen chloride (Cl): 0.132
O=[N+]([O-])CCC(Cl)c1cccs1 + nitric acid (O[N+](=O)[O-]) -> O=[N+]([O-])CCC(Cl)c1ccc([N+](=O)[O-])s1 + water (O): -1.104
O=[N+]([O-])CCC(Cl)c1cccs1 + 3 hydrogen ([H][H]) -> NCCC(Cl)c1cccs1 + 2 water (O): -4.502
O=[N+]([O-])CCC(Cl)c1cccs1 + methane (C) -> CCC[N+](=O)[O-] + 2-chloromethylthiophene (ClCc1cccs1): 0.223
O=[N+]([O-])CCC(Cl)c1cccs1 + nitric acid (O[N+](=O)[O-]) -> O=[N+]([O-])CCC(Cl)c1sccc1[N+](=O)[O-] + water (O): -1.211
O=[N+]([O-])CCC(Cl)c1cccs1 + chlorine (ClCl) -> O=[N+]([O-])CCC(Cl)c1ccc(Cl)s1 + hydrogen chloride (Cl): -1.089
O=[N+]([O-])CCC(Cl)c1cccs1 + chlorine (ClCl) -> O=[N+]([O-])C(Cl)CC(Cl)c1cccs1 + hydrogen chloride (Cl): -1.061
O=[N+]([O-])CCC(Cl)c1cccs1 + chlorine (ClCl) -> O=[N+]([O-])CCC(Cl)(Cl)c1cccs1 + hydrogen chloride (Cl): -1.075
NC(=O)CC(O)CC(=O)O + methane (C) -> acetamide (CC(N)=O) + CC(O)CC(=O)O: 0.184
NC(=O)CC(O)CC(=O)O -> NC(=O)CC=CC(=O)O + water (O): 0.544
NC(=O)CC(O)CC(=O)O + chlorine (ClCl) -> NC(=O)CC(O)C(Cl)C(=O)O + hydrogen chloride (Cl): -1.045
NC(=O)CC(O)CC(=O)O + water (O) -> ammonia (N) + O=C(O)CC(O)CC(=O)O: 0.096
NC(=O)CC(O)CC(=O)O -> NC(=O)C=CCC(=O)O + water (O): 0.565
NC(=O)CC(O)CC(=O)O -> CC(O)CC(N)=O + carbon dioxide (O=C=O): -0.262
NC(=O)CC(O)CC(=O)O + methylamine (CN) -> CNC(=O)CC(O)CC(N)=O + water (O): -0.348
NC(=O)CC(O)CC(=O)O + methane (C) -> CCC(O)CC(N)=O + formic acid (O=CO): 0.452
CC(=O)c1cncc(Cl)c1 + chlorine (ClCl) -> CC(=O)c1cncc(Cl)c1Cl + hydrogen chloride (Cl): -0.995
CC(=O)c1cncc(Cl)c1 + nitric acid (O[N+](=O)[O-]) -> CC(=O)c1cncc(Cl)c1[N+](=O)[O-] + water (O): -0.778
CC(=O)c1cncc(Cl)c1 + chlorine (ClCl) -> CC(=O)c1cnc(Cl)c(Cl)c1 + hydrogen chloride (Cl): -1.242
CC(=O)c1cncc(Cl)c1 + hydrogen cyanide (C#N) -> CC(O)(C#N)c1cncc(Cl)c1: -0.312
CC(=O)c1cncc(Cl)c1 + methanol (CO) -> COC(C)(O)c1cncc(Cl)c1: -0.349
CC(=O)c1cncc(Cl)c1 + methane (C) -> acetaldehyde (CC=O) + Cc1cncc(Cl)c1: 0.384
CC(=O)c1cncc(Cl)c1 + water (O) -> CC(O)(O)c1cncc(Cl)c1: -0.164
CC(=O)c1cncc(Cl)c1 + methylamine (CN) -> CN=C(C)c1cncc(Cl)c1 + water (O): -0.040